# Tautomers (computed, gas phase, 298.15 K, ±1.9 kJ/mol)

| tautomer A | tautomer B | ΔH (A to B) (kJ/mol) | ΔG (A to B) (kJ/mol) |
| --- | --- | --- | --- |
| CC(=O)N=C1C=CC2=CCC(=O)CC2=N1 | CC(=O)Nc1ccc2ccc(O)cc2n1 | -170 | -166 |
| CC(O)=Nc1ccc2c(n1)CC(=O)C=C2 | CC(=O)Nc1ccc2ccc(O)cc2n1 | -66 | -66 |
| CC(O)=Nc1ccc2ccc(O)cc2n1 | CC(=O)Nc1ccc2ccc(O)cc2n1 | -22 | -25 |
| C=C(O)N=c1ccc2ccc(O)cc2[nH]1 | CC(=O)Nc1ccc2ccc(O)cc2n1 | -125 | -128 |
| OC(O)=CC#CCc1ccccc1 | O=C(O)CC#CCc1ccccc1 | -65 | -66 |
| N=c1[nH]c2ccc(F)cc2[nH]1 | Nc1nc2ccc(F)cc2[nH]1 | -29 | -27 |
| Nc1nc2cc(F)ccc2[nH]1 | Nc1nc2ccc(F)cc2[nH]1 | 1 | 1 |
| CCN=C(O)OCCO | CCNC(=O)OCCO | -78 | -80 |
| N#CCC(S)=CBr | N#CCC(=S)CBr | 2 | 3 |
| N#CC=C(S)CBr | N#CCC(=S)CBr | 13 | 14 |
| NC(Cl)=C(O)NC=C(O)O | NC(Cl)C(=O)NCC(=O)O | -198 | -199 |
| N=C(Cl)C(O)NC=C(O)O | NC(Cl)C(=O)NCC(=O)O | -192 | -194 |
| NC(Cl)C(O)=NC=C(O)O | NC(Cl)C(=O)NCC(=O)O | -136 | -139 |
| NC(Cl)C(O)=NCC(=O)O | NC(Cl)C(=O)NCC(=O)O | -59 | -63 |
| OC(O)=CC(O)=C(F)F | O=C(O)CC(=O)C(F)F | -132 | -133 |
| O=C(O)CC(O)=C(F)F | O=C(O)CC(=O)C(F)F | -53 | -55 |
| O=C(C=C(O)O)C(F)F | O=C(O)CC(=O)C(F)F | -15 | -20 |
| O=C(O)C=C(O)C(F)F | O=C(O)CC(=O)C(F)F | 14 | 10 |